## Proton affinities of NCc1cccc(C(=O)OCC2CC2)c1, calculated (isolated molecules, 298.15 K, ±0.6 kcal/mol)

ion formed                     atom  proton affinity (kcal/mol)
[NH3+]Cc1cccc(C(=O)OCC2CC2)c1  N     220.7
NCc1cccc(C(=[OH+])OCC2CC2)c1   O     210.7
NCc1cccc(C(=O)[OH+]CC2CC2)c1   O     191.4